Bond strengths of CN(C)C=C(O)CC(C)(C)C (computed, isolated molecules, 298.15 K, machine-learned potential, ±0.02 eV)

bond: radicals formed; bond dissociation enthalpy (eV)
C-O: CN(C)C=[C]CC(C)(C)C + [OH]; 4.727
C-C: CN(C)C=[C]O + [CH2]C(C)(C)C; 4.604
C-H: CN(C)[C]=C(O)CC(C)(C)C + [H]; 4.594
C-H: [CH2]C(C)(C)CC(O)=CN(C)C + [H]; 4.450
C-N: C[N]C + [CH]=C(O)CC(C)(C)C; 4.184
C-H: [CH2]N(C)C=C(O)CC(C)(C)C + [H]; 4.077
C-H: CN(C)C=C(O)[CH]C(C)(C)C + [H]; 3.923
C-C: C[C](C)CC(O)=CN(C)C + [CH3]; 3.763
C-C: [CH2]C(O)=CN(C)C + C[C](C)C; 3.227
O-H: CN(C)C=C([O])CC(C)(C)C + [H]; 3.146
C-N: [CH3] + C[N]C=C(O)CC(C)(C)C; 2.542